Geometry (computed, gas phase, Å, at the energy minimum):

**FC(F)/C=C/c1cccc(C(F)(F)F)c1, C10H7F5**

22
FC(F)/C=C/c1cccc(C(F)(F)F)c1 C10H7F5
C 0.2882 0.8608 -1.1799
F -4.7947 0.5429 -0.6986
C -0.1890 0.0935 -0.1118
C 2.0597 0.0061 0.7708
F 3.5488 -1.6789 1.4545
C 2.5285 0.7606 -0.2965
F 2.4390 -0.6679 2.9943
C 1.6322 1.1880 -1.2710
F -4.3707 -1.4006 -1.5873
H 0.3620 -0.9083 1.7061
H -4.0948 -1.0026 0.3443
H -2.3805 0.3480 -1.8513
C -3.9575 -0.5289 -0.6267
H -0.3951 1.2143 -1.9391
H 3.5750 1.0194 -0.3602
C 3.0243 -0.4958 1.8048
H 1.9855 1.7838 -2.0998
F 4.0480 0.3456 1.9798
C 0.7136 -0.3251 0.8660
C -2.5593 -0.1052 -0.8851
C -1.5994 -0.2847 0.0251
H -1.8640 -0.7650 0.9618

Rotational constants (GHz): 1.450, 0.210, 0.196

**FC(F)/C=C\c1cccc(C(F)(F)F)c1, C10H7F5**

22
FC(F)/C=C\c1cccc(C(F)(F)F)c1 C10H7F5
C -0.5319 1.1592 0.1235
C -1.2554 1.2063 -1.0632
H -1.6345 2.1520 -1.4223
C 2.1312 1.9014 1.5562
C -0.0418 -0.0562 0.6093
C -1.0449 -1.1716 -1.2842
C 0.7316 -0.1562 1.8568
H 0.0226 -2.1792 0.2753
H -2.0784 0.0736 -2.6949
C -0.3252 -1.2266 -0.0999
F -1.3061 -3.5114 -1.2810
F -0.3308 -2.6296 -2.9831
H 2.1510 0.5298 3.2457
H -0.3781 2.0656 0.6920
F -2.4515 -2.3909 -2.7221
F 1.5071 3.0335 2.0005
H 1.9860 1.8424 0.4796
C -1.2878 -2.4296 -2.0657
F 3.4574 2.0742 1.7950
C -1.5089 0.0438 -1.7778
C 1.6547 0.7036 2.3004
H 0.5337 -1.0343 2.4601

Rotational constants (GHz): 1.444, 0.247, 0.232

**COC(=O)C1CCCCCCC1, C10H18O2**

30
COC(=O)C1CCCCCCC1 C10H18O2
C 0.5679 -2.4280 -0.4622
H 1.3926 1.3846 -2.6195
C 0.3270 -0.5080 1.2713
C 0.7253 0.7507 -2.0311
C -2.6721 2.0899 2.6647
C -0.8673 1.6277 1.2562
H -0.2759 -2.9616 -0.0165
C 1.0691 -0.7082 -2.3388
H 0.6646 2.3025 -0.5661
H 2.0908 -0.9245 -2.0148
O -2.0440 1.1920 1.7448
C 1.2182 -1.5422 0.5957
C 0.8028 1.2220 -0.5791
H -0.0457 -2.5445 -2.4935
C 0.1032 -1.7518 -1.7585
H -1.0568 0.1710 -0.2350
O -0.3902 2.6935 1.5540
H 1.3007 -3.1927 -0.7317
H -3.5753 1.5879 2.9919
H 1.8055 1.0506 -0.1816
H -0.5033 -1.0076 1.7740
H -2.9117 3.0286 2.1722
H 1.6070 -2.1949 1.3804
C -0.2407 0.5917 0.3514
H -0.8790 -1.2968 -1.6240
H -0.2851 0.9487 -2.4034
H 2.0923 -1.0482 0.1686
H 1.0775 -0.8079 -3.4255
H -2.0153 2.2897 3.5076
H 0.9178 -0.0140 2.0484

Rotational constants (GHz): 1.621, 0.546, 0.480

**O=C([SiH3])CC(=O)Cl, C3H5ClO2Si**

12
O=C([SiH3])CC(=O)Cl C3H5ClO2Si
C -0.3329 -0.9637 -0.0116
H 0.9226 0.6364 -1.9393
O -0.6531 -2.0919 0.3063
H -1.5978 -0.1266 1.5256
O 1.1496 1.2441 0.8989
H -1.6942 0.7032 -0.0250
H 0.6786 -1.7198 -2.4208
C -1.0091 0.2180 0.6763
Si 0.9964 -0.7261 -1.3821
H 2.3179 -0.9925 -0.7978
C -0.0173 1.2516 1.1208
Cl -0.7607 2.5672 2.0488

Rotational constants (GHz): 3.596, 0.932, 0.789

**CC(=O)C(C)(C)CCc1ccccc1, C13H18O**

32
CC(=O)C(C)(C)CCc1ccccc1 C13H18O
C 1.6539 1.0073 -0.4654
C -1.3988 -0.8097 0.7776
H -2.0796 -0.8943 1.6270
C -1.6674 2.9602 0.3938
H 3.2285 -1.8157 0.2391
H -0.0058 -1.9033 1.9985
C 0.7552 -2.7933 -0.4016
H 0.3615 -0.2003 1.8547
C 2.4407 -1.5472 0.9436
H -1.4073 1.5915 2.0214
H -2.0270 2.0681 -2.8527
H -0.1778 -2.7632 -0.9595
C -1.5794 0.5494 0.1516
H 2.7285 1.0809 -0.6408
H 1.4583 1.2418 0.5774
C 1.2093 -0.3838 -0.8571
C -1.7669 0.7030 -1.2199
H 0.6781 -3.5561 0.3744
H -1.7874 -0.1723 -1.8555
H 2.7148 -0.6102 1.4272
H -1.9380 4.0844 -1.4183
C 0.0242 -1.0722 1.2887
H -1.6348 3.8348 1.0285
H -1.6917 -1.5829 0.0670
H 1.5363 -3.0847 -1.1014
O 1.0185 -0.6553 -2.0235
H 1.1505 1.7278 -1.1051
C 1.0837 -1.4479 0.2341
C -1.8941 1.9689 -1.7846
C -1.8414 3.1009 -0.9806
H 2.3951 -2.3212 1.7105
C -1.5395 1.6948 0.9509

Rotational constants (GHz): 1.244, 0.492, 0.462

**C#CN1C[C@H](C(F)(F)F)CC1=O, C7H6F3NO**

18
C#CN1C[C@H](C(F)(F)F)CC1=O C7H6F3NO
C 0.8564 -0.2798 -3.6644
H 1.3660 -0.9070 0.0443
H 1.2112 -0.3923 -4.6576
C 0.4376 -0.1506 -2.5437
O -2.2580 -0.2181 -1.6822
H -1.5634 -1.0284 0.9680
N 0.0011 0.0014 -1.2789
C 0.4590 0.0002 2.3341
F 1.6974 0.4336 2.6007
C 0.9162 0.0690 -0.1460
H 1.7058 0.7902 -0.3373
C -0.0122 0.5015 0.9965
C -1.3387 -0.0898 -0.9189
H -0.0261 1.5887 1.0605
C -1.3903 -0.0181 0.5950
F -0.3374 0.4242 3.3190
H -2.2123 0.6116 0.9188
F 0.4877 -1.3365 2.3921

Rotational constants (GHz): 1.951, 0.556, 0.473